Bonds broken and formed (calculated, isolated molecules, 298.15 K, bond dissociation enthalpies in kcal/mol, from a machine-learned potential, ±0.6 kcal/mol)

C=Cc1oc(C(N)=O)cc1C(F)(F)F + methane (C) → CC(F)(F)F + C=Cc1ccc(C(N)=O)o1
Broken: C-C in C=Cc1oc(C(N)=O)cc1C(F)(F)F 115.9, C-H in methane (C) 104.7
Formed: C-C in CC(F)(F)F 102.9, C-H in C=Cc1ccc(C(N)=O)o1 120.2
ΔH = 220.6 - 223.1 = -2.5 kcal/mol